Computed enthalpies of isomers (gas phase, 298.15 K):

C18H30ClNO (±0.3 kcal/mol)

| isomer | enthalpy above the lowest of these (kcal/mol) |
| --- | --- |
| CC(C)[C@@H]1C[C@](Cl)(NC(=O)[C@H]2CCCC[C@@H]3CCC[C@@H]32)C1 | 1.0 |
| CC(C)[C@@H]1C[C@](Cl)(NC(=O)[C@H]2CCCC[C@H]3CCC[C@H]32)C1 | 2.5 |
| CC(C)[C@@H]1C[C@](Cl)(NC(=O)[C@H]2CCCC[C@H]3CCC[C@@H]32)C1 | 0.0 |
| CC(C)[C@@H]1C[C@](Cl)(NC(=O)[C@H]2CCCC[C@@H]3CCC[C@H]32)C1 | 0.5 |

C4H5ClN2O2 (±0.19 kcal/mol)

| isomer | enthalpy above the lowest of these (kcal/mol) |
| --- | --- |
| NC(=O)[C@H]1C(=O)N[C@@H]1Cl | 0.0 |
| NC(=O)[C@H]1C(=O)N[C@H]1Cl | 2.1 |

C9H17NO2 (±0.2 kcal/mol)

| isomer | enthalpy above the lowest of these (kcal/mol) |
| --- | --- |
| NC[C@@H]1CC[C@H](CC(=O)O)CC1 | 1.7 |
| NC[C@@H]1CC[C@@H](CC(=O)O)CC1 | 0.0 |

C8H15NO3 (±0.5 kcal/mol)

| isomer | enthalpy above the lowest of these (kcal/mol) |
| --- | --- |
| CC(=O)N[C@H]1CC[C@H](CO)CO1 | 3.2 |
| COC(=O)NC[C@H]1CCCCO1 | 0.0 |
| CO[C@H]1[C@H](C(C)=O)CCN1CO | 23.4 |

C7H8BCl (±0.4 kcal/mol)

| isomer | enthalpy above the lowest of these (kcal/mol) |
| --- | --- |
| BCc1ccc(Cl)cc1 | 36.2 |
| ClBCc1ccccc1 | 0.0 |
| CBc1ccc(Cl)cc1 | 21.3 |

C7H16N2S (±0.2 kcal/mol)

| isomer | enthalpy above the lowest of these (kcal/mol) |
| --- | --- |
| CS[C@H]1CN(C)C[C@@H]1CN | 0.0 |
| CS[C@H]1CN(C)C[C@H]1CN | 2.0 |

C12H21N3OS (±0.3 kcal/mol)

| isomer | enthalpy above the lowest of these (kcal/mol) |
| --- | --- |
| NC(=O)[C@H]1NCC[C@H]2[C@@H]3CCCS[C@H]3NC[C@@H]21 | 0.0 |
| NC(=O)[C@H]1NCC[C@H]2[C@H]3CCCS[C@H]3NC[C@H]21 | 8.2 |
| NC(=O)[C@H]1NCC[C@H]2[C@H]3CCCS[C@@H]3NC[C@H]21 | 1.8 |
| NC(=O)[C@H]1NCC[C@H]2[C@@H]3CCCS[C@H]3NC[C@H]21 | 6.1 |

C8H14ClN4OP (±0.2 kcal/mol)

| isomer | enthalpy above the lowest of these (kcal/mol) |
| --- | --- |
| CNC[P@](C)[C@@H]1O[C@@H](Cl)Cc2nn[nH]c21 | 1.4 |
| CNC[P@](C)[C@H]1O[C@H](Cl)Cc2nn[nH]c21 | 0.0 |
| CNC[P@](C)[C@H]1O[C@@H](Cl)Cc2nn[nH]c21 | 1.9 |
| CNC[P@](C)[C@@H]1O[C@H](Cl)Cc2nn[nH]c21 | 3.9 |